**Electron affinities of radicals (computed, gas phase, 298.15 K, machine-learned potential, ±0.5 kcal/mol)**

radical	anion	electron affinity (kcal/mol)
NC[N]C(=O)OCCl	NC[N-]C(=O)OCCl	75.5
[NH]CNC(=O)OCF	[NH-]CNC(=O)OCF	37.3
NC[N]C(=O)OCF	NC[N-]C(=O)OCF	73.1
NCOC(=O)[N]CC=O	NCOC(=O)[N-]CC=O	71.9
NCOC(=O)N[CH]C=O	NCOC(=O)N[CH-]C=O	43.3
NCOC(=O)[N]CCO	NCOC(=O)[N-]CCO	69.5
NCOC(=O)NCC[O]	NCOC(=O)NCC[O-]	55.6
NCOC(=O)[N]CF	NCOC(=O)[N-]CF	72.5
NCOC(=O)[N]CO	NCOC(=O)[N-]CO	69.1
NCOC(=O)NC[O]	NCOC(=O)NC[O-]	57.0